Calculated effects of one substituent (gas phase, 298.15 K, ±2 kJ/mol):

Bond dissociation enthalpy

substituent: molecule; product; bond dissociation enthalpy (kJ/mol)
H: COCOCP(C)C; COCO[CH]P(C)C + [H]; 388
hydroxymethyl: CP(C)COCOCCO; CP(C)[CH]OCOCCO + [H]; 389
4-pyridyl: CP(C)COCOCc1ccncc1; CP(C)[CH]OCOCc1ccncc1 + [H]; 389
carboxy: CP(C)COCOCC(=O)O; CP(C)[CH]OCOCC(=O)O + [H]; 389
fluoro: CP(C)COCOCF; CP(C)[CH]OCOCF + [H]; 390
trifluoromethyl: CP(C)COCOCC(F)(F)F; CP(C)[CH]OCOCC(F)(F)F + [H]; 391

Loss of hydrogen from the alcohol

substituent: molecule; product; reaction enthalpy (kJ/mol)
H: CC(C)C(C)CO; CC(C)C(C)C=O + [H][H]; 66
4-cyanophenyl: CC(C)C(CO)Cc1ccc(C#N)cc1; CC(C)C(C=O)Cc1ccc(C#N)cc1 + [H][H]; 66
4-methylphenyl: Cc1ccc(CC(CO)C(C)C)cc1; Cc1ccc(CC(C=O)C(C)C)cc1 + [H][H]; 68
2-thienyl: CC(C)C(CO)Cc1cccs1; CC(C)C(C=O)Cc1cccs1 + [H][H]; 70
dimethylphosphino: CC(C)C(CO)CP(C)C; CC(C)C(C=O)CP(C)C + [H][H]; 72
fluoro: CC(C)C(CO)CF; CC(C)C(C=O)CF + [H][H]; 74
acetamido: CC(=O)NCC(CO)C(C)C; CC(=O)NCC(C=O)C(C)C + [H][H]; 77
acetoxy: CC(=O)OCC(CO)C(C)C; CC(=O)OCC(C=O)C(C)C + [H][H]; 82